# Computed vibrations (gas phase, harmonic)

## O=CCN(C=O)CO, C4H7NO3

Vibrational wavenumbers, cm⁻¹: 44, 102, 160, 185, 226, 294, 333, 369, 486, 602, 672, 714, 783, 846, 986, 1029, 1037, 1077, 1097, 1221, 1245, 1324, 1375, 1401, 1414, 1435, 1442, 1452, 1474, 1523, 1757, 1785, 2962, 3018, 3021, 3034, 3091, 3114, 3731
Zero-point energy: 3.215 eV
Entropy at 298.15 K (vibrations below 60 cm^-1 counted as 60): 375.4 J/(mol K)
Rotational constants (GHz): 2.501, 1.895, 1.311

## O=CCN(C=O)Cc1ccccc1, C10H11NO2

Vibrational wavenumbers, cm⁻¹: 18, 28, 35, 81, 148, 162, 225, 269, 290, 341, 375, 382, 410, 473, 596, 627, 662, 709, 728, 763, 784, 828, 850, 863, 927, 972, 991, 1000, 1010, 1019, 1026, 1049, 1078, 1104, 1174, 1198, 1210, 1233, 1246, 1321, 1325, 1354, 1379, 1392, 1408, 1430, 1440, 1471, 1489, 1503, 1534, 1636, 1655, 1747, 1791, 2937, 2996, 3031, 3051, 3096, 3098, 3173, 3174, 3189, 3199, 3210
Zero-point energy: 5.264 eV
Entropy at 298.15 K (vibrations below 60 cm^-1 counted as 60): 457.4 J/(mol K)
Rotational constants (GHz): 1.436, 0.495, 0.414

## O=CN(CB(O)O)CC1CC1, C6H12BNO3

Vibrational wavenumbers, cm⁻¹: 30, 49, 67, 85, 164, 202, 244, 264, 316, 360, 364, 410, 449, 473, 580, 643, 696, 779, 804, 814, 831, 850, 870, 915, 932, 967, 1016, 1025, 1041, 1052, 1080, 1142, 1144, 1168, 1171, 1202, 1230, 1279, 1293, 1316, 1371, 1408, 1423, 1436, 1453, 1463, 1476, 1487, 1494, 1522, 1708, 3014, 3035, 3040, 3088, 3114, 3142, 3148, 3168, 3231, 3244, 3607, 3846
Zero-point energy: 5.222 eV
Entropy at 298.15 K (vibrations below 60 cm^-1 counted as 60): 443.8 J/(mol K)
Rotational constants (GHz): 1.369, 0.847, 0.652

## O=CN(CB(O)O)Cc1ccccc1, C9H12BNO3

Vibrational wavenumbers, cm⁻¹: 15, 41, 44, 78, 109, 196, 222, 238, 264, 332, 343, 377, 403, 410, 452, 474, 563, 599, 626, 633, 694, 713, 760, 802, 824, 827, 859, 870, 918, 926, 989, 994, 1009, 1018, 1027, 1037, 1049, 1106, 1142, 1173, 1175, 1200, 1232, 1236, 1291, 1316, 1320, 1354, 1393, 1407, 1425, 1449, 1461, 1486, 1492, 1495, 1534, 1636, 1655, 1711, 3013, 3036, 3038, 3086, 3116, 3171, 3173, 3188, 3199, 3210, 3615, 3849
Zero-point energy: 5.711 eV
Entropy at 298.15 K (vibrations below 60 cm^-1 counted as 60): 474.2 J/(mol K)
Rotational constants (GHz): 1.086, 0.503, 0.427

## O=CN(CB(O)O)Cc1ccncc1, C8H11BN2O3

Vibrational wavenumbers, cm⁻¹: 22, 40, 48, 75, 112, 199, 213, 236, 265, 330, 340, 373, 383, 404, 453, 486, 562, 593, 633, 673, 708, 749, 802, 810, 831, 835, 872, 890, 923, 978, 1002, 1008, 1009, 1028, 1038, 1090, 1110, 1141, 1181, 1231, 1239, 1246, 1262, 1291, 1319, 1348, 1397, 1409, 1426, 1446, 1450, 1463, 1486, 1493, 1532, 1615, 1648, 1715, 3014, 3032, 3038, 3085, 3115, 3172, 3176, 3188, 3193, 3610, 3848
Zero-point energy: 5.389 eV
Entropy at 298.15 K (vibrations below 60 cm^-1 counted as 60): 473.8 J/(mol K)
Rotational constants (GHz): 1.096, 0.480, 0.403

## O=CN(CBr)CC(=O)O, C4H6BrNO3

Vibrational wavenumbers, cm⁻¹: 37, 50, 64, 119, 184, 271, 292, 352, 381, 491, 510, 609, 646, 651, 697, 879, 912, 951, 1007, 1030, 1166, 1173, 1235, 1276, 1327, 1340, 1427, 1438, 1457, 1464, 1502, 1769, 1828, 3010, 3057, 3128, 3131, 3206, 3773
Zero-point energy: 2.966 eV
Entropy at 298.15 K (vibrations below 60 cm^-1 counted as 60): 419.1 J/(mol K)
Rotational constants (GHz): 1.456, 0.648, 0.510